## Bond strengths (calculated, gas phase, 298.15 K, from a machine-learned potential, ±2 kJ/mol)

### CC(N)CCC(C)(C)C

bond: radicals formed; bond dissociation enthalpy (kJ/mol)
- C-C: C[CH]N + [CH2]CC(C)(C)C; 341.8
- C-C: methyl radical, [CH3] + CC(C)(C)CC[CH]N; 349.1
- C-C: [CH2]CC(C)N + tert-butyl radical, C[C](C)C; 356.2
- C-N: C[CH]CCC(C)(C)C + amino radical, [NH2]; 359.8
- C-C: C[C](C)CCC(C)N + methyl radical, [CH3]; 363.5
- C-C: [CH2]C(C)N + [CH2]C(C)(C)C; 373.5
- C-H: C[C](N)CCC(C)(C)C + hydrogen atom, [H]; 382.6
- C-H: CC(N)[CH]CC(C)(C)C + hydrogen atom, [H]; 413.8
- C-H: CC(N)C[CH]C(C)(C)C + hydrogen atom, [H]; 414.6
- N-H: CC([NH])CCC(C)(C)C + hydrogen atom, [H]; 419.4
- C-H: [CH2]C(C)(C)CCC(C)N + hydrogen atom, [H]; 427.3
- C-H: [CH2]C(N)CCC(C)(C)C + hydrogen atom, [H]; 427.4

### CC(N)CCC1CC1

- C-C: C[CH]N + [CH2]CC1CC1; 344.5
- C-C: methyl radical, [CH3] + N[CH]CCC1CC1; 348.3
- C-N: C[CH]CCC1CC1 + amino radical, [NH2]; 359.3
- C-C: [CH2]C(C)N + [CH2]C1CC1; 363.0
- C-H: C[C](N)CCC1CC1 + hydrogen atom, [H]; 382.1
- C-H: CC(N)C[CH]C1CC1 + hydrogen atom, [H]; 404.8
- C-C: [CH2]CC(C)N + [CH]1CC1; 408.4
- C-H: CC(N)[CH]CC1CC1 + hydrogen atom, [H]; 418.3
- N-H: CC([NH])CCC1CC1 + hydrogen atom, [H]; 419.1
- C-H: [CH2]C(N)CCC1CC1 + hydrogen atom, [H]; 427.6
- C-H: CC(N)CC[C]1CC1 + hydrogen atom, [H]; 442.7
- C-H: CC(N)CCC1[CH]C1 + hydrogen atom, [H]; 455.1